Dissociation curves of C[SiH2]C(N)=O and CC(N)=O, H···O (calculated, isolated molecules, molecules kept rigid in the shapes that they have in contact, zero with the same shapes far apart, machine-learned potential, ±0.004 eV):

distance (Å)  interaction energy (eV)
1.43          -0.228
1.63          -0.611
1.83          -0.693
2.03          -0.650
2.23          -0.565
2.53          -0.431
2.83          -0.321
3.33          -0.198
3.83          -0.127
4.83          -0.060
5.83          -0.033
7.83          -0.013